## Enthalpies of isomers, calculated (gas phase, 298.15 K, machine-learned potential, ±1.8 kJ/mol)

### C17H27F2NO3

| isomer | enthalpy above the lowest of these (kJ/mol) |
| --- | --- |
| CO[C@@](C)([C@@H]1C[C@@H]2[C@H](CCO[C@@H]2C=O)N1)C1(C(C)(F)F)CCC1 | 27.7 |
| CO[C@@](C)([C@H]1C[C@@H]2[C@H](C=O)OCC[C@H]2N1)C1(C(C)(F)F)CCC1 | 25.7 |
| CO[C@@](C)([C@@H]1C[C@H]2[C@H](C=O)OCC[C@H]2N1)C1(C(C)(F)F)CCC1 | 8.7 |
| CO[C@@](C)([C@@H]1C[C@H]2[C@H](CCO[C@@H]2C=O)N1)C1(C(C)(F)F)CCC1 | 0.0 |

### C7H12O4S

| isomer | enthalpy above the lowest of these (kJ/mol) |
| --- | --- |
| C=C(CO)CO/C=C/S(C)(=O)=O | 221.9 |
| COCCSC(=O)CCC(=O)O | 0.0 |